## Bonds broken and formed (computed, gas phase, 298.15 K, bond dissociation enthalpies in kcal/mol, machine-learned potential, ±0.5 kcal/mol)

NC(=O)N1CCC(C=O)CC1=O + S -> NS + O=CC1CCN(C=O)C(=O)C1
Broken: N-C in NC(=O)N1CCC(C=O)CC1=O 103.7, S-H in S 90.9
Formed: N-S in NS 66.6, C-H in O=CC1CCN(C=O)C(=O)C1 97.4
ΔH = 194.6 - 164.0 = 30.6 kcal/mol

Cc1ccc(C)cc1 + CCl -> C + Cc1ccc(CCl)cc1
Broken: H-C in Cc1ccc(C)cc1 89.2, C-Cl in CCl 83.6
Formed: H-C in C 104.7, C-Cl in Cc1ccc(CCl)cc1 71.6
ΔH = 172.8 - 176.3 = -3.5 kcal/mol